# Enthalpies of isomers of C9H9F5N4O2S, calculated (gas phase, 298.15 K, machine-learned potential, ±0.013 eV)

isomer: relative enthalpy (eV)
- FC(F)[C@@]1(NOC(F)(F)F)CCO[C@H]1/N=C\c1cnsn1: 0.282
- FC(F)[C@@]1(NOC(F)(F)F)CCO[C@@H]1/N=C\c1cnsn1: 0.261
- FC(F)[C@@]1(NOC(F)(F)F)CCO[C@H]1/N=C/c1cnsn1: 0.129
- FC(F)[C@@]1(NOC(F)(F)F)CCO[C@@H]1/N=C/c1cnsn1: 0.000